Calculated proton affinities (gas phase, 298.15 K, machine-learned potential, ±0.02 eV)

C=C(C)C(=O)CCC(=O)c1ccncc1

ion formed                      atom  proton affinity (eV)
C=C(C)C(=O)CCC(=O)c1cc[nH+]cc1  N     9.805
C=C(C)C(=[OH+])CCC(=O)c1ccncc1  O     9.261

CSCOC(=O)CN=[N+]=[N-]

ion formed                 atom  proton affinity (eV)
CSCOC(=[OH+])CN=[N+]=[N-]  O     8.661
C[SH+]COC(=O)CN=[N+]=[N-]  S     8.374
CSC[OH+]C(=O)CN=[N+]=[N-]  O     7.917